## Enthalpies of isomers (computed, isolated molecules, 298.15 K)

### C11H12O3 (±3 kJ/mol)

isomer                         ΔH relative to the lowest isomer listed (kJ/mol)
O=C(O)C[C@@H](O)/C=C/c1ccccc1  0.0
CC(=O)/C=C/[C@@H](O)Oc1ccccc1  96.2

### C9H11NO2S (±2 kJ/mol)

isomer                       ΔH relative to the lowest isomer listed (kJ/mol)
Nc1ccc(C[C@@H](S)C(=O)O)cc1  0.0
CN(CC=O)C(=O)Cc1cccs1        116.2
CS(=O)(=O)CC(=N)c1ccccc1     121.1
C=Cc1cccc(S(=O)(=O)NC)c1     154.6

### C6H11NO2 (±0.8 kJ/mol)

isomer                   ΔH relative to the lowest isomer listed (kJ/mol)
CC(C)/C=C/C[N+](=O)[O-]  0.0
CC(C)/C=C\C[N+](=O)[O-]  4.9

### C15H15F2N5O (±1.4 kJ/mol)

isomer                                        ΔH relative to the lowest isomer listed (kJ/mol)
C=C(C)c1cc(/N=C/c2cn(C(F)F)nn2)cc(C(=O)NC)c1  0.0
C=C(C)c1cc(/N=C\c2cn(C(F)F)nn2)cc(C(=O)NC)c1  6.8